# Calculated electron affinities of radicals (gas phase, 298.15 K, ±0.4 kcal/mol)

radical: anion; electron affinity (kcal/mol)
N#C[C](F)Cl: N#C[C-](F)Cl; 49.6